Enthalpies of isomers of C13H13N5O3 (calculated, gas phase, 298.15 K, machine-learned potential, ±0.013 eV):

isomer: enthalpy above the lowest of these (eV)
- O=C(Nc1ncoc1/N=C/[C@H]1C[C@H]2C[C@H]2O1)c1cn[nH]c1: 0.000
- O=C(Nc1ncoc1/N=C/[C@H]1C[C@@H]2C[C@@H]2O1)c1cn[nH]c1: 0.029
- O=C(Nc1ncoc1/N=C\[C@H]1C[C@H]2C[C@H]2O1)c1cn[nH]c1: 0.238